## Bond dissociation enthalpies (calculated, isolated molecules, 298.15 K, machine-learned potential, ±0.03 eV)

### CSCCCC(F)(F)F

| bond | radicals formed | bond dissociation enthalpy (eV) |
| --- | --- | --- |
| C-F | CSCCC[C](F)F + [F] (fluorine atom) | 5.548 |
| C-H | CSCC[CH]C(F)(F)F + [H] (hydrogen atom) | 4.429 |
| C-C | [CH2]CCSC + F[C](F)F | 4.419 |
| C-H | CSC[CH]CC(F)(F)F + [H] (hydrogen atom) | 4.275 |
| C-H | [CH2]SCCCC(F)(F)F + [H] (hydrogen atom) | 4.087 |
| C-H | CS[CH]CCC(F)(F)F + [H] (hydrogen atom) | 4.037 |
| C-C | [CH2]CSC + [CH2]C(F)(F)F | 4.003 |
| C-C | [CH2]SC + [CH2]CC(F)(F)F | 3.586 |
| C-S | [CH3] (methyl radical) + FC(F)(F)CCC[S] | 3.199 |
| C-S | C[S] + [CH2]CCC(F)(F)F | 3.173 |

### CC(C)(C)CC=Cc1cccc(C#N)c1

| bond | radicals formed | bond dissociation enthalpy (eV) |
| --- | --- | --- |
| C-C | CC(C)(C)CC=Cc1c[c]ccc1 + [C]#N | 5.800 |
| C-C | [CH]=CCC(C)(C)C + N#Cc1c[c]ccc1 | 5.109 |
| C-H | CC(C)(C)CC=Cc1cc[c]c(C#N)c1 + [H] (hydrogen atom) | 4.982 |
| C-H | CC(C)(C)CC=Cc1[c]c(C#N)ccc1 + [H] (hydrogen atom) | 4.932 |
| C-H | CC(C)(C)CC=Cc1c[c]cc(C#N)c1 + [H] (hydrogen atom) | 4.910 |
| C-H | CC(C)(C)CC=Cc1[c]ccc(C#N)c1 + [H] (hydrogen atom) | 4.873 |
| C-H | CC(C)(C)C[C]=Cc1cccc(C#N)c1 + [H] (hydrogen atom) | 4.644 |
| C-H | CC(C)(C)CC=[C]c1cccc(C#N)c1 + [H] (hydrogen atom) | 4.519 |
| C-H | [CH2]C(C)(C)CC=Cc1cccc(C#N)c1 + [H] (hydrogen atom) | 4.427 |
| C-C | [CH2]C(C)(C)C + [CH]=Cc1cccc(C#N)c1 | 4.424 |
| C-C | [CH3] (methyl radical) + C[C](C)CC=Cc1cccc(C#N)c1 | 3.800 |
| C-H | CC(C)(C)[CH]C=Cc1cccc(C#N)c1 + [H] (hydrogen atom) | 3.508 |
| C-C | C[C](C)C (tert-butyl radical) + [CH2]C=Cc1cccc(C#N)c1 | 2.963 |

### CCC1CSC(NC(=O)c2ccc(CCO)cn2)CC(C(C)C)C1

| bond | radicals formed | bond dissociation enthalpy (eV) |
| --- | --- | --- |
| C-H | CCC1CSC(NC(=O)c2[c]cc(CCO)cn2)CC(C(C)C)C1 + [H] (hydrogen atom) | 5.059 |
| C-H | CCC1CSC(NC(=O)c2c[c]c(CCO)cn2)CC(C(C)C)C1 + [H] (hydrogen atom) | 4.928 |
| N-H | CCC1CSC([N]C(=O)c2ccc(CCO)cn2)CC(C(C)C)C1 + [H] (hydrogen atom) | 4.780 |
| C-H | CCC1CSC(NC(=O)c2ccc(CCO)[c]n2)CC(C(C)C)C1 + [H] (hydrogen atom) | 4.732 |
| O-H | CCC1CSC(NC(=O)c2ccc(CC[O])cn2)CC(C(C)C)C1 + [H] (hydrogen atom) | 4.609 |
| C-C | CCC1CSC(NC(=O)c2cc[c]cn2)CC(C(C)C)C1 + [CH2]CO | 4.573 |
| C-N | CCC1CSC([NH])CC(C(C)C)C1 + O=[C]c1ccc(CCO)cn1 | 4.460 |
| C-H | [CH2]CC1CSC(NC(=O)c2ccc(CCO)cn2)CC(C(C)C)C1 + [H] (hydrogen atom) | 4.443 |
| C-H | [CH2]C(C)C1CC(CC)CSC(NC(=O)c2ccc(CCO)cn2)C1 + [H] (hydrogen atom) | 4.433 |
| C-C | CCC1CSC(N[C]=O)CC(C(C)C)C1 + OCCc1cc[c]nc1 | 4.427 |
| C-H | C[CH]C1CSC(NC(=O)c2ccc(CCO)cn2)CC(C(C)C)C1 + [H] (hydrogen atom) | 4.301 |
| C-H | CCC1CSC(NC(=O)c2ccc(CCO)cn2)CC([C](C)C)C1 + [H] (hydrogen atom) | 4.261 |
| C-H | CCC1CSC(NC(=O)c2ccc(CCO)cn2)[CH]C(C(C)C)C1 + [H] (hydrogen atom) | 4.216 |
| C-H | CCC1CSC(NC(=O)c2ccc(C[CH]O)cn2)CC(C(C)C)C1 + [H] (hydrogen atom) | 4.166 |
| C-H | CCC1[CH]C(C(C)C)CC(NC(=O)c2ccc(CCO)cn2)SC1 + [H] (hydrogen atom) | 4.165 |
| C-O | [CH2]Cc1ccc(C(=O)NC2CC(C(C)C)CC(CC)CS2)nc1 + [OH] (hydroxyl radical) | 4.141 |
| C-H | CCC1CSC(NC(=O)c2ccc(CCO)cn2)C[C](C(C)C)C1 + [H] (hydrogen atom) | 4.101 |
| C-H | CC[C]1CSC(NC(=O)c2ccc(CCO)cn2)CC(C(C)C)C1 + [H] (hydrogen atom) | 4.086 |
| C-N | CCC1CS[CH]CC(C(C)C)C1 + [NH]C(=O)c1ccc(CCO)cn1 | 4.052 |
| C-H | CCC1[CH]SC(NC(=O)c2ccc(CCO)cn2)CC(C(C)C)C1 + [H] (hydrogen atom) | 4.020 |
| C-H | CCC1CSC(NC(=O)c2ccc([CH]CO)cn2)CC(C(C)C)C1 + [H] (hydrogen atom) | 3.929 |
| C-C | [CH3] (methyl radical) + [CH2]C1CSC(NC(=O)c2ccc(CCO)cn2)CC(C(C)C)C1 | 3.914 |
| C-H | CCC1CS[C](NC(=O)c2ccc(CCO)cn2)CC(C(C)C)C1 + [H] (hydrogen atom) | 3.877 |
| C-C | C[CH]C1CC(CC)CSC(NC(=O)c2ccc(CCO)cn2)C1 + [CH3] (methyl radical) | 3.838 |
| C-C | [CH2]C (ethyl radical) + CC(C)C1C[CH]CSC(NC(=O)c2ccc(CCO)cn2)C1 | 3.747 |
| C-C | CCC1C[CH]CC(NC(=O)c2ccc(CCO)cn2)SC1 + C[CH]C (isopropyl radical) | 3.660 |
| C-C | [CH2]c1ccc(C(=O)NC2CC(C(C)C)CC(CC)CS2)nc1 + [CH2]O | 3.260 |